## Enthalpies of isomers, calculated (isolated molecules, 298.15 K)

### C9H12O (±0.8 kJ/mol)

isomer	ΔH relative to the lowest isomer listed (kJ/mol)
CC#C[C@@H]1CC[C@H]1[C@@H]1CO1	0.0
CC#C[C@@H]1CC[C@H]1[C@H]1CO1	1.3
CC#C[C@@H]1CC[C@@H]1[C@@H]1CO1	7.3
CC#C[C@@H]1CC[C@@H]1[C@H]1CO1	9.1

### C4H11NOSSi (±1.5 kJ/mol)

isomer	ΔH relative to the lowest isomer listed (kJ/mol)
CS[SiH2]CNC(C)=O	0.0
CC(=O)NCSC[SiH3]	85.0
CSCOC(=N)C[SiH3]	157.7

### C12H17N5O5S2 (±1.4 kJ/mol)

isomer	ΔH relative to the lowest isomer listed (kJ/mol)
NN[C@@H]1C[C@](C(N)=O)(S(=O)(=O)c2cnccn2)CC[C@H]1SC(=O)O	0.0
NN[C@@H]1C[C@@](C(N)=O)(S(=O)(=O)c2cnccn2)CC[C@H]1SC(=O)O	10.7
NN[C@@H]1C[C@@](C(N)=O)(S(=O)(=O)c2cnccn2)CC[C@@H]1SC(=O)O	11.9
NN[C@@H]1C[C@](C(N)=O)(S(=O)(=O)c2cnccn2)CC[C@@H]1SC(=O)O	13.7

### C11H20 (±0.9 kJ/mol)

isomer	ΔH relative to the lowest isomer listed (kJ/mol)
C=C[C@@H]1CCCC[C@@H](C)CC1	0.0
C=C[C@@H]1CCCC[C@H](C)CC1	0.9

### C13H14O (±1 kJ/mol)

isomer	ΔH relative to the lowest isomer listed (kJ/mol)
C/C=C/C=C/C=C\Oc1ccccc1	0.0
C/C=C/C=C/C=C/Oc1ccccc1	1.6
C/C=C/C=C\C=C/Oc1ccccc1	5.6
C/C=C/C=C\C=C\Oc1ccccc1	6.7

### C5H10ClNO (±0.8 kJ/mol)

isomer	ΔH relative to the lowest isomer listed (kJ/mol)
NC/C=C(\O)CCCl	0.0
NC/C=C(/O)CCCl	21.6

### C17H31N3O2S (±1.4 kJ/mol)

isomer	ΔH relative to the lowest isomer listed (kJ/mol)
NC[C@@H]1O[C@@]23OCC[C@@H]2NCC[C@H]3[C@H]1SCC1(N)CCCCC1	0.0
NC[C@@H]1O[C@@]23OCC[C@@H]2NCC[C@@H]3[C@@H]1SCC1(N)CCCCC1	19.5
NC[C@@H]1O[C@@]23OCC[C@H]2NCC[C@@H]3[C@H]1SCC1(N)CCCCC1	123.4

### C15H14 (±1 kJ/mol)

isomer	ΔH relative to the lowest isomer listed (kJ/mol)
C(=C\c1ccccc1)/Cc1ccccc1	0.0
C(=C/c1ccccc1)/Cc1ccccc1	6.8